**Computed isomers (gas phase, 298.15 K, machine-learned potential, ±1.2 kJ/mol)**

C12H18N2O3S:

| isomer | enthalpy above the lowest of these (kJ/mol) |
| --- | --- |
| CCO[C@@H]1CC[C@H](NS(=O)(=O)c2ccncc2)C1 | 0.0 |
| CCO[C@@H]1CC[C@@H](NS(=O)(=O)c2ccncc2)C1 | 12.2 |

C14H18N4O2S:

| isomer | enthalpy above the lowest of these (kJ/mol) |
| --- | --- |
| NC[C@@]1(N)CNCc2csc(O[C@@H]3CCc4ncoc43)c21 | 0.0 |
| NC[C@@]1(N)CNCc2csc(O[C@H]3CCc4ncoc43)c21 | 5.0 |

C4H10BClO3S:

| isomer | enthalpy above the lowest of these (kJ/mol) |
| --- | --- |
| C[S@@](=O)[C@H](Cl)CCB(O)O | 0.0 |
| C[S@@](=O)[C@@H](Cl)CCB(O)O | 11.9 |